Computed isomers of C15H28BFN2O5 (isolated molecules, 298.15 K, ±1.4 kJ/mol)

isomer: relative enthalpy (kJ/mol)
C[C@H](CB(O)O)O/N=C/[C@@H]1C[C@H](F)[C@@]2(CCO)CC[C@@H](N)O[C@@H]2C1: 0
C[C@H](CB(O)O)O/N=C/[C@@H]1C[C@H]2O[C@H](N)CC[C@@]2(CCO)[C@H](F)C1: 4
C[C@H](CB(O)O)O/N=C/[C@@H]1C[C@H](F)[C@@]2(CCO)CC[C@H](N)O[C@H]2C1: 10
C[C@H](CB(O)O)O/N=C/[C@@H]1C[C@H](F)[C@]2(CCO)CC[C@H](N)O[C@@H]2C1: 22